Bonds broken and formed (computed, isolated molecules, 298.15 K, bond dissociation enthalpies in kcal/mol, from a machine-learned potential, ±0.5 kcal/mol)

NCN=CCC(=O)O + C (methane) -> CN (methylamine) + CN=CCC(=O)O: ΔH 8.4 kcal/mol
  broken: N-C in NCN=CCC(=O)O 77.1, C-H in C (methane) 104.7
  formed: N-C in CN (methylamine) 84.2, C-H in CN=CCC(=O)O 89.2

O=C(O)C=NCC1CO1 + ClCl (chlorine) -> O=C(O)C=NCC1(Cl)CO1 + Cl (hydrogen chloride): ΔH -30.4 kcal/mol
  broken: C-H in O=C(O)C=NCC1CO1 103.2, Cl-Cl in ClCl (chlorine) 57.8
  formed: C-Cl in O=C(O)C=NCC1(Cl)CO1 88.4, H-Cl in Cl (hydrogen chloride) 103.0

O=C(O)CC=NCCO + C (methane) -> CCCO (1-propanol) + N=CCC(=O)O: ΔH 1.9 kcal/mol
  broken: C-N in O=C(O)CC=NCCO 78.3, C-H in C (methane) 104.7
  formed: C-C in CCCO (1-propanol) 89.7, N-H in N=CCC(=O)O 91.4